**Effects of one substituent, computed (isolated molecules, 298.15 K, ±1.9 kJ/mol)**

Bond dissociation enthalpy

substituent: molecule; product; bond dissociation enthalpy (kJ/mol)
bromo: COCC(F)Br; CO[CH]C(F)Br + [H]; 389.6
H: COCCF; CO[CH]CF + [H]; 391.8
ethynyl: C#CC(F)COC; C#CC(F)[CH]OC + [H]; 394.4
fluoro: COCC(F)F; CO[CH]C(F)F + [H]; 399.2
trimethylsilyl: COCC(F)[Si](C)(C)C; CO[CH]C(F)[Si](C)(C)C + [H]; 390.2
acetamido: COCC(F)NC(C)=O; CO[CH]C(F)NC(C)=O + [H]; 400.8
propynyl: CC#CC(F)COC; CC#CC(F)[CH]OC + [H]; 394.9

substituent: molecule; product; bond dissociation enthalpy (kJ/mol)
allyl: C=CCCC(O)C#N; C=CCC[C](O)C#N + [H]; 363.8
trimethylsilyl: C[Si](C)(C)CC(O)C#N; C[Si](C)(C)C[C](O)C#N + [H]; 349.3
2-thienyl: N#CC(O)Cc1cccs1; N#C[C](O)Cc1cccs1 + [H]; 364.9
propargyl: C#CCCC(O)C#N; C#CCC[C](O)C#N + [H]; 362.6
amino: N#CC(O)CN; N#C[C](O)CN + [H]; 361.1
hydroxy: N#CC(O)CO; N#C[C](O)CO + [H]; 367.8
2-furyl: N#CC(O)Cc1ccco1; N#C[C](O)Cc1ccco1 + [H]; 363.4
4-aminophenyl: N#CC(O)Cc1ccc(N)cc1; N#C[C](O)Cc1ccc(N)cc1 + [H]; 364.6
4-nitrophenyl: N#CC(O)Cc1ccc([N+](=O)[O-])cc1; N#C[C](O)Cc1ccc([N+](=O)[O-])cc1 + [H]; 363.0
fluoro: N#CC(O)CF; N#C[C](O)CF + [H]; 364.3
cyano: N#CCC(O)C#N; N#CC[C](O)C#N + [H]; 365.4
formyl: N#CC(O)CC=O; N#C[C](O)CC=O + [H]; 359.7

Proton affinity

substituent: molecule; product; proton affinity (kJ/mol)
isopropyl: CCC(=O)Nc1cccc(C(C)C)c1; CCC(=[OH+])Nc1cccc(C(C)C)c1; 911.1
hydroxymethyl: CCC(=O)Nc1cccc(CO)c1; CCC(=[OH+])Nc1cccc(CO)c1; 914.1
phenyl: CCC(=O)Nc1cccc(-c2ccccc2)c1; CCC(=[OH+])Nc1cccc(-c2ccccc2)c1; 909.6
methylsulfonyl: CCC(=O)Nc1cccc(S(C)(=O)=O)c1; CCC(=[OH+])Nc1cccc(S(C)(=O)=O)c1; 877.2
cyano: CCC(=O)Nc1cccc(C#N)c1; CCC(=[OH+])Nc1cccc(C#N)c1; 861.6
acetoxy: CCC(=O)Nc1cccc(OC(C)=O)c1; CCC(=[OH+])Nc1cccc(OC(C)=O)c1; 916.6
methoxy: CCC(=O)Nc1cccc(OC)c1; CCC(=[OH+])Nc1cccc(OC)c1; 897.5
ethyl: CCC(=O)Nc1cccc(CC)c1; CCC(=[OH+])Nc1cccc(CC)c1; 910.1
bromo: CCC(=O)Nc1cccc(Br)c1; CCC(=[OH+])Nc1cccc(Br)c1; 880.2
acetamido: CCC(=O)Nc1cccc(NC(C)=O)c1; CCC(=[OH+])Nc1cccc(NC(C)=O)c1; 914.1
ethynyl: C#Cc1cccc(NC(=O)CC)c1; C#Cc1cccc(NC(=[OH+])CC)c1; 895.5
dimethylamino: CCC(=O)Nc1cccc(N(C)C)c1; CCC(=[OH+])Nc1cccc(N(C)C)c1; 927.0